A distorted molecule: calculated positions (Å), displacements from the relaxed shape (Å), forces (kJ/mol/Å, ±0.9) and work on the way back, half of force times distance (kJ/mol); atoms in the order of the SMILES, hydrogens last

**Nc1ccc([C@H](N)CCCO)cc1**

atom  x (Å)   y (Å)   z (Å)   dx (Å)  dy (Å)  dz (Å)  Fx (kJ/mol/Å)  Fy (kJ/mol/Å)  Fz (kJ/mol/Å)  work (kJ/mol)
N1    1.270   2.473   3.965   0.169   -0.141  -0.061  -878.5         346.1          416.5          111.3
C2    0.599   2.008   2.911   -0.080  0.132   -0.007  1381.5         -382.0         -146.2         80.0
C3    -0.547  1.907   2.590   0.119   0.062   0.038   -1148.9        -237.1         -560.5         86.4
C4    -1.177  1.062   1.431   -0.088  0.008   -0.060  273.1          371.4          504.3          25.7
C5    -0.404  0.247   0.874   -0.213  -0.030  0.110   608.7          -452.0         -440.7         82.3
C6    -0.892  -0.599  -0.369  -0.241  -0.030  0.026   1786.4         417.6          36.3           221.1
N7    0.051   -2.039  -0.085  0.181   -0.092  0.144   -345.2         211.7          -720.6         92.9
C8    -0.051  0.050   -1.695  0.114   0.017   0.021   -1420.8        50.6           -100.8         81.6
C9    -0.721  -0.611  -3.077  0.001   -0.027  -0.080  176.3          181.1          148.9          8.3
C10   -0.515  -2.070  -3.150  -0.073  0.002   0.039   455.6          3.4            -390.3         24.2
O11   0.945   -2.448  -2.872  0.052   -0.018  0.030   -260.6         0.4            -391.2         12.6
C12   1.258   0.192   1.206   0.103   -0.123  0.072   -555.3         373.6          153.6          46.0
C13   1.620   1.151   2.144   0.034   0.054   -0.050  -160.3         -215.7         -192.2         3.7
H14   2.087   2.864   4.007   0.017   -0.018  0.010   594.1          177.7          -102.2         -2.9
H15   0.626   3.373   4.181   0.113   -0.029  -0.064  176.5          -231.8         63.2           -11.3
H16   -1.331  2.218   3.122   0.054   -0.216  0.015   -249.1         198.6          236.6          26.4
H17   -2.114  1.055   1.080   0.024   0.015   -0.147  -352.6         83.4           -30.5          1.4
H18   -1.718  -0.903  -0.254  0.029   -0.337  0.139   -1152.5        -327.4         33.2           -40.8
H19   -0.811  -2.435  -0.608  -0.010  0.187   -0.037  221.9          -114.7         184.2          15.2
H20   0.001   -2.102  0.843   0.015   0.039   0.086   -75.0          -91.7          446.2          -16.8
H21   -0.417  1.126   -1.678  0.000   0.032   0.032   72.7           -106.2         -17.6          2.0
H22   0.867   0.000   -1.646  -0.059  0.028   0.081   872.3          -98.3          83.4           23.7
H23   -0.321  -0.042  -3.995  -0.031  -0.003  -0.156  -64.0          -100.4         136.0          9.5
H24   -1.796  -0.600  -3.026  0.009   -0.171  0.017   -58.9          112.4          0.4            9.9
H25   -0.697  -2.305  -4.237  -0.075  0.037   -0.008  20.4           -38.4          108.1          1.9
H26   -1.090  -2.683  -2.576  0.050   -0.013  0.014   -174.6         -130.8         170.5          2.3
H27   0.896   -2.263  -1.990  -0.089  0.088   -0.048  76.1           39.7           401.8          11.3
H28   1.863   -0.232  0.487   -0.013  0.048   -0.101  123.9          -130.4         -80.3          -0.1
H29   2.652   1.048   2.401   0.019   -0.057  -0.069  57.0           89.2           50.2           3.7

Sum of the work: 911.4 kJ/mol. Energy above the relaxed shape: 970.1 kJ/mol